Conformers, computed (gas phase, atoms numbered as in the SMILES, hydrogens last, machine-learned potential, ±0.4 kJ/mol)

N#CC(=O)/C=C/[C@H](O)B(O)O

conformer,shape,energy above the lowest (kJ/mol)
1,C2-C3-C5-C6 -1°; C5-C6-C7-O8 -144°; C6-C7-O8-H15 63°; C6-C7-B9-O10 -58°; C7-B9-O10-H16 -179°; hydrogen bond O11-H···O8 2.13 Å,0.0
2,C2-C3-C5-C6 0°; C5-C6-C7-O8 -141°; C6-C7-O8-H15 -134°; C6-C7-B9-O10 -46°; C7-B9-O10-H16 6°; hydrogen bond O8-H···O11 2.14 Å,9.9
3,C2-C3-C5-C6 -3°; C5-C6-C7-O8 -144°; C6-C7-O8-H15 66°; C6-C7-B9-O10 -49°; C7-B9-O10-H16 5°; hydrogen bond O11-H···O8 2.13 Å,11.5
4,C2-C3-C5-C6 -1°; C5-C6-C7-O8 -142°; C6-C7-O8-H15 66°; C6-C7-B9-O10 -37°; C7-B9-O10-H16 6°,22.6

N#CC(=O)/C=C\[C@H](O)B(O)O

conformer,shape,energy above the lowest (kJ/mol)
1,C2-C3-C5-C6 160°; C5-C6-C7-O8 -151°; C6-C7-O8-H15 -119°; C6-C7-B9-O10 -72°; C7-B9-O10-H16 -3°; hydrogen bond O8-H···O11 2.13 Å; hydrogen bond O10-H···O4 1.88 Å,0.0
2,C2-C3-C5-C6 158°; C5-C6-C7-O8 -153°; C6-C7-O8-H15 69°; C6-C7-B9-O10 -71°; C7-B9-O10-H16 -4°; hydrogen bond O10-H···O4 1.97 Å; hydrogen bond O11-H···O8 2.13 Å,6.8
3,C2-C3-C5-C6 -16°; C5-C6-C7-O8 -145°; C6-C7-O8-H15 65°; C6-C7-B9-O10 -82°; C7-B9-O10-H16 -9°; hydrogen bond O10-H···N1 2.20 Å; hydrogen bond O11-H···O8 2.14 Å,23.0
4,C2-C3-C5-C6 -174°; C5-C6-C7-O8 61°; C6-C7-O8-H15 -117°; C6-C7-B9-O10 151°; C7-B9-O10-H16 -177°; hydrogen bond O8-H···O10 2.26 Å,34.9

N#CC(=O)/C=C/[C@H](O)C(F)(F)F

conformer,shape,energy above the lowest (kJ/mol)
1,C2-C3-C5-C6 1°; C5-C6-C7-O8 -1°; C6-C7-O8-H16 176°; C6-C7-C9-F10 178°,0.0
2,C2-C3-C5-C6 0°; C5-C6-C7-O8 -139°; C6-C7-O8-H16 -179°; C6-C7-C9-F10 -68°,5.9
3,C2-C3-C5-C6 -179°; C5-C6-C7-O8 -2°; C6-C7-O8-H16 176°; C6-C7-C9-F10 -63°,6.5
4,C2-C3-C5-C6 -1°; C5-C6-C7-O8 -118°; C6-C7-O8-H16 -62°; C6-C7-C9-F10 -55°,8.1
5,C2-C3-C5-C6 0°; C5-C6-C7-O8 138°; C6-C7-O8-H16 172°; C6-C7-C9-F10 -66°,10.5

N#CC(=O)/C=C\[C@H](O)C(F)(F)F

conformer,shape,energy above the lowest (kJ/mol)
1,C2-C3-C5-C6 -166°; C5-C6-C7-O8 -73°; C6-C7-O8-H16 79°; C6-C7-C9-F10 -176°; hydrogen bond O8-H···O4 2.06 Å,0.0
2,C2-C3-C5-C6 172°; C5-C6-C7-O8 -145°; C6-C7-O8-H16 175°; C6-C7-C9-F10 56°,2.0
3,C2-C3-C5-C6 -176°; C5-C6-C7-O8 30°; C6-C7-O8-H16 -54°; C6-C7-C9-F10 -172°; hydrogen bond O8-H···O4 1.79 Å,3.5
4,C2-C3-C5-C6 -31°; C5-C6-C7-O8 -46°; C6-C7-O8-H16 160°; C6-C7-C9-F10 178°,7.3

N#CC(=O)/C=C/[C@H](O)C(F)F

conformer,shape,energy above the lowest (kJ/mol)
1,C2-C3-C5-C6 1°; C5-C6-C7-O8 0°; C6-C7-O8-H15 177°; C6-C7-C9-F10 -179°,0.0
2,C2-C3-C5-C6 1°; C5-C6-C7-O8 -8°; C6-C7-O8-H15 -65°; C6-C7-C9-F10 62°,3.7
3,C2-C3-C5-C6 0°; C5-C6-C7-O8 2°; C6-C7-O8-H15 -173°; C6-C7-C9-F10 61°,6.1
4,C2-C3-C5-C6 179°; C5-C6-C7-O8 -2°; C6-C7-O8-H15 176°; C6-C7-C9-F10 -179°,6.6
5,C2-C3-C5-C6 0°; C5-C6-C7-O8 -119°; C6-C7-O8-H15 -63°; C6-C7-C9-F10 61°,9.3

N#CC(=O)/C=C\[C@H](O)C(F)F

conformer,shape,energy above the lowest (kJ/mol)
1,C2-C3-C5-C6 -166°; C5-C6-C7-O8 -70°; C6-C7-O8-H15 75°; C6-C7-C9-F10 -62°; hydrogen bond O8-H···O4 2.01 Å,0.0
2,C2-C3-C5-C6 164°; C5-C6-C7-O8 -155°; C6-C7-O8-H15 -173°; C6-C7-C9-F10 55°,0.2
3,C2-C3-C5-C6 180°; C5-C6-C7-O8 32°; C6-C7-O8-H15 -52°; C6-C7-C9-F10 -57°; hydrogen bond O8-H···O4 1.78 Å,4.1
4,C2-C3-C5-C6 170°; C5-C6-C7-O8 -141°; C6-C7-O8-H15 -67°; C6-C7-C9-F10 -55°,7.0
5,C2-C3-C5-C6 -175°; C5-C6-C7-O8 39°; C6-C7-O8-H15 -62°; C6-C7-C9-F10 -168°; hydrogen bond O8-H···O4 1.85 Å,8.7